# Reaction enthalpies from bond strengths (calculated, gas phase, 298.15 K, bond dissociation enthalpies in kJ/mol, machine-learned potential, ±2 kJ/mol)

CC(C)C1C=CC1 + hydrogen fluoride, F -> CC(C)F + C1=CCC1
Broken: C-C in CC(C)C1C=CC1 333, F-H in hydrogen fluoride, F 570
Formed: C-F in CC(C)F 482, C-H in C1=CCC1 380
ΔH = 903 - 862 = 41 kJ/mol

CC#CC(C)O + hydrogen bromide, Br -> CC#CBr + ethanol, CCO
Broken: C-C in CC#CC(C)O 497, Br-H in hydrogen bromide, Br 365
Formed: C-Br in CC#CBr 400, C-H in ethanol, CCO 396
ΔH = 862 - 796 = 66 kJ/mol

CSCC(C)C=O + chloromethane, CCl -> ethane, CC + CSCC(Cl)C=O
Broken: C-C in CSCC(C)C=O 333, C-Cl in chloromethane, CCl 350
Formed: C-C in ethane, CC 377, C-Cl in CSCC(Cl)C=O 306
ΔH = 683 - 683 = 0 kJ/mol

N#CCOC(=O)NCN + methane, C -> CCNC(=O)OCC#N + ammonia, N
Broken: C-N in N#CCOC(=O)NCN 352, C-H in methane, C 438
Formed: C-C in CCNC(=O)OCC#N 355, N-H in ammonia, N 449
ΔH = 790 - 804 = -14 kJ/mol

O=CN1CCC(O)CC1 + hydrogen sulfide, S -> O=CS + OC1CCNCC1
Broken: C-N in O=CN1CCC(O)CC1 397, S-H in hydrogen sulfide, S 380
Formed: C-S in O=CS 309, N-H in OC1CCNCC1 399
ΔH = 777 - 708 = 69 kJ/mol

chlorocyclobutane, ClC1CCC1 + water, O -> OC1CCC1Cl + hydrogen, [H][H]
Broken: C-H in chlorocyclobutane, ClC1CCC1 420, O-H in water, O 496
Formed: C-O in OC1CCC1Cl 411, H-H in hydrogen, [H][H] 435
ΔH = 916 - 846 = 70 kJ/mol

CC1(N)NC1Cl + methane, C -> chloromethane, CCl + CC1(N)CN1
Broken: Cl-C in CC1(N)NC1Cl 371, C-H in methane, C 438
Formed: Cl-C in chloromethane, CCl 350, C-H in CC1(N)CN1 433
ΔH = 809 - 783 = 26 kJ/mol

CSc1ncccc1F + chloromethane, CCl -> fluoromethane, CF + CSc1ncccc1Cl
Broken: F-C in CSc1ncccc1F 524, C-Cl in chloromethane, CCl 350
Formed: F-C in fluoromethane, CF 461, C-Cl in CSc1ncccc1Cl 405
ΔH = 874 - 866 = 8 kJ/mol

O=CC1CCCN1 + ammonia, N -> formamide, NC=O + pyrrolidine, C1CCNC1
Broken: C-C in O=CC1CCCN1 319, N-H in ammonia, N 449
Formed: C-N in formamide, NC=O 416, C-H in pyrrolidine, C1CCNC1 379
ΔH = 768 - 795 = -27 kJ/mol

CC(=O)CC(CO)CO + chloromethane, CCl -> ethanol, CCO + CC(=O)CC(Cl)CO
Broken: C-C in CC(=O)CC(CO)CO 368, C-Cl in chloromethane, CCl 350
Formed: C-C in ethanol, CCO 364, C-Cl in CC(=O)CC(Cl)CO 354
ΔH = 718 - 718 = 0 kJ/mol